**Effects of one substituent (calculated, isolated molecules, 298.15 K, machine-learned potential, ±0.02 eV)**

**Bond dissociation enthalpy**

| substituent | molecule | product | bond dissociation enthalpy (eV) |
| --- | --- | --- | --- |
| acetamido | CC(=O)NCC#CS(C)(=O)=O | CC(=O)N[CH]C#CS(C)(=O)=O + [H] | 3.518 |
| chloro | CS(=O)(=O)C#CCCl | CS(=O)(=O)C#C[CH]Cl + [H] | 3.777 |
| trimethylsilyl | C[Si](C)(C)CC#CS(C)(=O)=O | C[Si](C)(C)[CH]C#CS(C)(=O)=O + [H] | 3.867 |
| isopropyl | CC(C)CC#CS(C)(=O)=O | CC(C)[CH]C#CS(C)(=O)=O + [H] | 3.872 |
| H | CC#CS(C)(=O)=O | [CH2]C#CS(C)(=O)=O + [H] | 3.982 |
| difluoromethyl | CS(=O)(=O)C#CCC(F)F | CS(=O)(=O)C#C[CH]C(F)F + [H] | 3.993 |

| substituent | molecule | product | bond dissociation enthalpy (eV) |
| --- | --- | --- | --- |
| carbamoyl | NC(=O)c1c[nH]c2cc(C(F)(F)F)ccc12 | NC(=O)c1c[nH]c2cc(C(F)(F)F)c[c]c12 + [H] | 4.848 |
| tert-butyl | CC(C)(C)c1c[nH]c2cc(C(F)(F)F)ccc12 | CC(C)(C)c1c[nH]c2cc(C(F)(F)F)c[c]c12 + [H] | 4.873 |
| dimethylamino | CN(C)c1c[nH]c2cc(C(F)(F)F)ccc12 | CN(C)c1c[nH]c2cc(C(F)(F)F)c[c]c12 + [H] | 4.896 |
| acetamido | CC(=O)Nc1c[nH]c2cc(C(F)(F)F)ccc12 | CC(=O)Nc1c[nH]c2cc(C(F)(F)F)c[c]c12 + [H] | 4.899 |
| aminomethyl | NCc1c[nH]c2cc(C(F)(F)F)ccc12 | NCc1c[nH]c2cc(C(F)(F)F)c[c]c12 + [H] | 4.903 |
| hydroxy | Oc1c[nH]c2cc(C(F)(F)F)ccc12 | Oc1c[nH]c2cc(C(F)(F)F)c[c]c12 + [H] | 4.907 |
| isopropyl | CC(C)c1c[nH]c2cc(C(F)(F)F)ccc12 | CC(C)c1c[nH]c2cc(C(F)(F)F)c[c]c12 + [H] | 4.907 |
| amino | Nc1c[nH]c2cc(C(F)(F)F)ccc12 | Nc1c[nH]c2cc(C(F)(F)F)c[c]c12 + [H] | 4.919 |
| methyl | Cc1c[nH]c2cc(C(F)(F)F)ccc12 | Cc1c[nH]c2cc(C(F)(F)F)c[c]c12 + [H] | 4.925 |
| hydroxymethyl | OCc1c[nH]c2cc(C(F)(F)F)ccc12 | OCc1c[nH]c2cc(C(F)(F)F)c[c]c12 + [H] | 4.958 |
| acetoxy | CC(=O)Oc1c[nH]c2cc(C(F)(F)F)ccc12 | CC(=O)Oc1c[nH]c2cc(C(F)(F)F)c[c]c12 + [H] | 4.960 |
| methoxy | COc1c[nH]c2cc(C(F)(F)F)ccc12 | COc1c[nH]c2cc(C(F)(F)F)c[c]c12 + [H] | 4.965 |
| mercapto | FC(F)(F)c1ccc2c(S)c[nH]c2c1 | FC(F)(F)c1c[c]c2c(S)c[nH]c2c1 + [H] | 4.968 |
| trifluoromethyl | FC(F)(F)c1ccc2c(C(F)(F)F)c[nH]c2c1 | FC(F)(F)c1c[c]c2c(C(F)(F)F)c[nH]c2c1 + [H] | 4.968 |
| fluoro | Fc1c[nH]c2cc(C(F)(F)F)ccc12 | Fc1c[nH]c2cc(C(F)(F)F)c[c]c12 + [H] | 4.969 |
| ethynyl | C#Cc1c[nH]c2cc(C(F)(F)F)ccc12 | C#Cc1c[nH]c2cc(C(F)(F)F)c[c]c12 + [H] | 4.972 |
| bromo | FC(F)(F)c1ccc2c(Br)c[nH]c2c1 | FC(F)(F)c1c[c]c2c(Br)c[nH]c2c1 + [H] | 4.976 |
| cyano | N#Cc1c[nH]c2cc(C(F)(F)F)ccc12 | N#Cc1c[nH]c2cc(C(F)(F)F)c[c]c12 + [H] | 4.987 |
| methylsulfonyl | CS(=O)(=O)c1c[nH]c2cc(C(F)(F)F)ccc12 | CS(=O)(=O)c1c[nH]c2cc(C(F)(F)F)c[c]c12 + [H] | 4.991 |
| carboxy | O=C(O)c1c[nH]c2cc(C(F)(F)F)ccc12 | O=C(O)c1c[nH]c2cc(C(F)(F)F)c[c]c12 + [H] | 5.001 |

**Loss of hydrogen chloride**

| substituent | molecule | product | reaction enthalpy (eV) |
| --- | --- | --- | --- |
| silyl | CP(C)CCC([SiH3])Cl | CP(C)CC=C[SiH3] + Cl | 0.475 |
| 4-methylphenyl | Cc1ccc(C(Cl)CCP(C)C)cc1 | Cc1ccc(C=CCP(C)C)cc1 + Cl | 0.504 |
| methylsulfonyl | CP(C)CCC(Cl)S(C)(=O)=O | CP(C)CC=CS(C)(=O)=O + Cl | 0.524 |
| dimethylphosphino | CP(C)CCC(Cl)P(C)C | CP(C)C=CCP(C)C + Cl | 0.574 |
| H | CP(C)CCCCl | C=CCP(C)C + Cl | 0.600 |
| fluoro | CP(C)CCC(F)Cl | CP(C)CC=CF + Cl | 0.656 |